## Conformers (calculated, isolated molecules, atoms numbered as in the SMILES, hydrogens last, machine-learned potential, ±0.4 kJ/mol)

### C=CC/C=C/O[C@@H](Cl)C=C

conformer,shape,relative energy (kJ/mol)
1,C1-C2-C3-C4 -9°; C2-C3-C4-C5 117°; C4-C5-O6-C7 -3°; C5-O6-C7-Cl8 75°; O6-C7-C9-C10 128°,0.00
2,C1-C2-C3-C4 119°; C2-C3-C4-C5 121°; C4-C5-O6-C7 -4°; C5-O6-C7-Cl8 76°; O6-C7-C9-C10 128°,1.55
3,C1-C2-C3-C4 122°; C2-C3-C4-C5 -117°; C4-C5-O6-C7 -7°; C5-O6-C7-Cl8 77°; O6-C7-C9-C10 129°,3.58
4,C1-C2-C3-C4 -118°; C2-C3-C4-C5 -118°; C4-C5-O6-C7 164°; C5-O6-C7-Cl8 70°; O6-C7-C9-C10 128°,4.33
5,C1-C2-C3-C4 118°; C2-C3-C4-C5 116°; C4-C5-O6-C7 161°; C5-O6-C7-Cl8 71°; O6-C7-C9-C10 3°,4.44

### C=CC/C=C\O[C@@H](Cl)C=C

conformer,shape,relative energy (kJ/mol)
1,C1-C2-C3-C4 117°; C2-C3-C4-C5 110°; C4-C5-O6-C7 169°; C5-O6-C7-Cl8 72°; O6-C7-C9-C10 2°,0.00
2,C1-C2-C3-C4 117°; C2-C3-C4-C5 111°; C4-C5-O6-C7 169°; C5-O6-C7-Cl8 70°; O6-C7-C9-C10 128°,0.06
3,C1-C2-C3-C4 9°; C2-C3-C4-C5 -119°; C4-C5-O6-C7 163°; C5-O6-C7-Cl8 71°; O6-C7-C9-C10 127°,0.57
4,C1-C2-C3-C4 -12°; C2-C3-C4-C5 111°; C4-C5-O6-C7 165°; C5-O6-C7-Cl8 71°; O6-C7-C9-C10 0°,0.70
5,C1-C2-C3-C4 -124°; C2-C3-C4-C5 125°; C4-C5-O6-C7 167°; C5-O6-C7-Cl8 70°; O6-C7-C9-C10 128°,2.61

### N#C[C@@](O)(CCC(=O)O)c1ccc(F)cc1

conformer,shape,relative energy (kJ/mol)
1,C2-C3-O4-H17 91°; C2-C3-C5-C6 -175°; C3-C5-C6-C7 84°; C5-C6-C7-O8 -7°; C6-C7-O9-H22 180°; hydrogen bond O4-H···O8 1.95 Å,0.00
2,C2-C3-O4-H17 -67°; C2-C3-C5-C6 -60°; C3-C5-C6-C7 -180°; C5-C6-C7-O8 1°; C6-C7-O9-H22 180°,4.44
3,C2-C3-O4-H17 -68°; C2-C3-C5-C6 63°; C3-C5-C6-C7 85°; C5-C6-C7-O8 27°; C6-C7-O9-H22 -177°,5.32
4,C2-C3-O4-H17 -68°; C2-C3-C5-C6 61°; C3-C5-C6-C7 180°; C5-C6-C7-O8 -2°; C6-C7-O9-H22 180°,5.55
5,C2-C3-O4-H17 52°; C2-C3-C5-C6 -80°; C3-C5-C6-C7 47°; C5-C6-C7-O8 -85°; C6-C7-O9-H22 -174°; hydrogen bond O4-H···O8 1.96 Å,7.07

### O=C(OCS)c1ccccc1

conformer,shape,relative energy (kJ/mol)
1,O1-C2-O3-C4 1°; C2-O3-C4-S5 78°; O3-C4-S5-H14 -80°; O1-C2-C6-C7 -178°,0.00
2,O1-C2-O3-C4 0°; C2-O3-C4-S5 -176°; O3-C4-S5-H14 -74°; O1-C2-C6-C7 -2°,8.90
3,O1-C2-O3-C4 0°; C2-O3-C4-S5 179°; O3-C4-S5-H14 -180°; O1-C2-C6-C7 0°,20.07

19
O=C(OCS)c1ccccc1 conformer 1, 0.00 kJ/mol
O -0.0153 0.9912 -1.9450
C -0.4157 0.3376 -1.0123
O -1.5701 -0.3572 -1.0448
C -2.2734 -0.2861 -2.2852
S -1.5985 -1.3495 -3.5681
C 0.2880 0.2072 0.2873
C -0.2016 -0.5994 1.3138
C 0.4967 -0.6881 2.5116
C 1.6777 0.0260 2.6850
C 2.1663 0.8297 1.6588
C 1.4734 0.9203 0.4597
H -2.3015 0.7413 -2.6318
H -3.2720 -0.6483 -2.0682
H -0.5932 -0.5319 -3.8970
H -1.1175 -1.1515 1.1689
H 0.1207 -1.3145 3.3073
H 2.2183 -0.0446 3.6182
H 3.0849 1.3821 1.7939
H 1.8330 1.5359 -0.3519

19
O=C(OCS)c1ccccc1 conformer 2, 8.90 kJ/mol
O -0.6501 -2.1734 0.5489
C -0.1871 -1.0603 0.5913
O 0.5327 -0.6035 1.6364
C 0.7008 -1.5584 2.6906
S 1.5555 -0.7951 4.0619
C -0.3326 -0.0414 -0.4788
C -1.0240 -0.4042 -1.6337
C -1.1815 0.5149 -2.6618
C -0.6510 1.7958 -2.5368
C 0.0375 2.1578 -1.3835
C 0.1995 1.2412 -0.3521
H -0.2713 -1.8811 3.0551
H 1.2408 -2.4224 2.3160
H 2.7643 -0.7753 3.4911
H -1.4253 -1.4045 -1.7076
H -1.7141 0.2343 -3.5590
H -0.7738 2.5107 -3.3380
H 0.4482 3.1526 -1.2873
H 0.7316 1.5120 0.5471

19
O=C(OCS)c1ccccc1 conformer 3, 20.07 kJ/mol
O 1.6946 -1.4594 -0.3461
C 0.9336 -0.6615 0.1406
O 1.0621 -0.2101 1.4065
C 2.1787 -0.7585 2.1018
S 2.1042 0.0303 3.7292
C -0.2327 -0.0658 -0.5559
C -0.4666 -0.4541 -1.8743
C -1.5456 0.0735 -2.5690
C -2.3915 0.9879 -1.9479
C -2.1582 1.3746 -0.6322
C -1.0791 0.8499 0.0680
H 2.0751 -1.8374 2.1773
H 3.0982 -0.5101 1.5797
H 3.1896 -0.5948 4.1974
H 0.2051 -1.1647 -2.3335
H -1.7273 -0.2259 -3.5910
H -3.2316 1.3996 -2.4892
H -2.8170 2.0832 -0.1512
H -0.8915 1.1434 1.0897

### CC(C)(CS(N)(=O)=O)c1cccc2cc(C(=O)O)ccc12

conformer,shape,relative energy (kJ/mol)
1,C1-C2-C4-S5 -27°; C2-C4-S5-N6 -173°; C4-S5-N6-H30 -117°; C1-C2-C9-C10 115°; C14-C15-C16-O17 180°,0.00
2,C1-C2-C4-S5 27°; C2-C4-S5-N6 173°; C4-S5-N6-H30 117°; C1-C2-C9-C10 -115°; C14-C15-C16-O17 -1°,0.51
3,C1-C2-C4-S5 174°; C2-C4-S5-N6 -70°; C4-S5-N6-H30 -64°; C1-C2-C9-C10 122°; C14-C15-C16-O17 -180°,1.42
4,C1-C2-C4-S5 74°; C2-C4-S5-N6 75°; C4-S5-N6-H30 126°; C1-C2-C9-C10 -6°; C14-C15-C16-O17 -180°,2.93
5,C1-C2-C4-S5 -35°; C2-C4-S5-N6 74°; C4-S5-N6-H30 120°; C1-C2-C9-C10 116°; C14-C15-C16-O17 0°,3.36

### C=C[C@@H](CC)OC/C=C/F

conformer,shape,relative energy (kJ/mol)
1,C1-C2-C3-C4 121°; C2-C3-C4-C5 -176°; C2-C3-O6-C7 72°; C3-O6-C7-C8 178°; O6-C7-C8-C9 118°,0.00
2,C1-C2-C3-C4 119°; C2-C3-C4-C5 -177°; C2-C3-O6-C7 73°; C3-O6-C7-C8 -177°; O6-C7-C8-C9 3°,0.01
3,C1-C2-C3-C4 119°; C2-C3-C4-C5 -64°; C2-C3-O6-C7 69°; C3-O6-C7-C8 174°; O6-C7-C8-C9 119°,0.61
4,C1-C2-C3-C4 -108°; C2-C3-C4-C5 -172°; C2-C3-O6-C7 81°; C3-O6-C7-C8 -176°; O6-C7-C8-C9 120°,1.53
5,C1-C2-C3-C4 114°; C2-C3-C4-C5 61°; C2-C3-O6-C7 68°; C3-O6-C7-C8 175°; O6-C7-C8-C9 119°,3.18